## Computed bonds broken and formed (isolated molecules, 298.15 K, bond dissociation enthalpies in kJ/mol, ±2 kJ/mol)

COCc1cccc(CCO)c1 + O -> COCc1cccc(O)c1 + CCO; broken C-C in COCc1cccc(CCO)c1 435, O-H in O 496; formed C-O in COCc1cccc(O)c1 467, C-H in CCO 426; ΔH 931 - 893 = 38 kJ/mol